A distorted molecule: computed positions (Å) and forces (eV/Å, ±0.009); atoms in the order of the SMILES, hydrogens last

**CN(CC1CCC1)[N+](=O)[O-]**

Energy above the relaxed shape: 0.347 eV

{"atoms": ["C", "N", "C", "C", "C", "C", "C", "N", "O", "O", "H", "H", "H", "H", "H", "H", "H", "H", "H", "H", "H", "H"],
 "positions": [[-1.506, 1.534, -1.161], [-0.8, 1.696, 0.082], [0.528, 1.014, 0.235], [0.442, -0.455, 0.458], [1.742, -1.188, 0.629], [1.168, -2.385, -0.128], [0.087, -1.365, -0.713], [-1.596, 1.776, 1.179], [-1.04, 1.684, 2.265], [-2.75, 1.98, 0.989], [-2.166, 2.339, -1.324], [-0.751, 1.487, -2.012], [-2.073, 0.621, -1.213], [1.152, 1.276, -0.649], [1.012, 1.536, 1.096], [-0.207, -0.642, 1.362], [2.119, -1.386, 1.647], [2.537, -0.716, 0.055], [1.799, -2.93, -0.854], [0.683, -3.07, 0.569], [0.485, -0.945, -1.665], [-0.897, -1.711, -0.84]],
 "forces": [[1.423, -0.69, -1.474], [1.523, -0.557, -0.806], [0.066, 1.975, 0.684], [-1.252, 0.203, 1.277], [1.384, -0.53, 0.659], [-0.807, 0.129, -0.768], [2.209, -0.453, -0.473], [2.262, -0.292, 0.401], [0.021, -0.082, 0.415], [-2.483, 0.379, -0.203], [-0.647, 0.948, -0.19], [-0.824, 0.228, 1.25], [-0.297, -0.478, 0.138], [-0.717, -0.219, 0.368], [-0.325, -0.611, -0.565], [0.443, 0.094, -0.954], [-0.196, 0.247, -0.405], [0.116, 0.095, -0.063], [-0.327, 0.273, 0.494], [0.094, -0.088, -0.183], [-0.385, -0.214, 0.569], [-1.281, -0.355, -0.17]]}

Bond to hydrogen, length, relaxed length, force on H away from its neighbour:
C1–H11 1.054 1.085 1.159
C1–H12 1.139 1.086 -1.490
C1–H13 1.076 1.091 0.555
C3–H14 1.113 1.090 -0.746
C3–H15 1.117 1.087 -0.862
C4–H16 1.128 1.090 -1.035
C5–H17 1.103 1.086 -0.485
C5–H18 1.088 1.090 0.159
C6–H19 1.106 1.087 -0.646
C6–H20 1.091 1.089 -0.103
C7–H21 1.114 1.091 -0.704
C7–H22 1.051 1.088 1.337